## Computed acidities (isolated molecules, 298.15 K, ±2 kJ/mol)

### COC(=O)c1cccc(NC[N+](=O)[O-])c1

ion formed,atom,deprotonation enthalpy (kJ/mol)
COC(=O)c1cccc([N-]C[N+](=O)[O-])c1,N,1443.0
COC(=O)c1cccc(N[CH-][N+](=O)[O-])c1,C,1444.1

### C#CN1CCNCC1

ion formed,atom,deprotonation enthalpy (kJ/mol)
[C-]#CN1CCNCC1,C,1590.2
C#CN1CC[N-]CC1,N,1598.7

### Sc1coc(S)n1

ion formed,atom,deprotonation enthalpy (kJ/mol)
[S-]c1coc(S)n1,S,1407.7

### N#Cc1ccc(C=NN)cc1

ion formed,atom,deprotonation enthalpy (kJ/mol)
N#Cc1ccc(C=N[NH-])cc1,N,1445.0

### O=[N+]([O-])CC=Cc1cccc([N+](=O)[O-])c1

ion formed,atom,deprotonation enthalpy (kJ/mol)
O=[N+]([O-])[CH-]C=Cc1cccc([N+](=O)[O-])c1,C,1368.5

### C#COB(O)c1c(N(C)C)nc2cnnc(C(=O)O)c2c1C(F)F

ion formed,atom,deprotonation enthalpy (kJ/mol)
C#COB([O-])c1c(N(C)C)nc2cnnc(C(=O)O)c2c1C(F)F,O,1370.5
C#COB(O)c1c(N(C)C)nc2cnnc(C(=O)[O-])c2c1C(F)F,O,1373.5
[C-]#COB(O)c1c(N(C)C)nc2cnnc(C(=O)O)c2c1C(F)F,C,1490.9

### CS(=O)C1CCCC1

ion formed,atom,deprotonation enthalpy (kJ/mol)
[CH2-]S(=O)C1CCCC1,C,1569.0
CS(=O)[C-]1CCCC1,C,1588.3

### N#CCCc1ccccc1

ion formed,atom,deprotonation enthalpy (kJ/mol)
N#C[CH-]Cc1ccccc1,C,1549.1

### CSCNS(=O)(=O)CC1CC1

ion formed,atom,deprotonation enthalpy (kJ/mol)
CSC[N-]S(=O)(=O)CC1CC1,N,1426.1
CSCNS(=O)(=O)[CH-]C1CC1,C,1520.5